**Conformers of CC(=O)Nc1cnnnc1/N=C/[C@@]12CCNCS[C@@H]1CCSC2 (computed, gas phase, atoms numbered as in the SMILES, hydrogens last, from a machine-learned potential, ±0.1 kcal/mol)**

conformer	shape	energy above the lowest (kcal/mol)
1	C1-C2-N4-C5 178°; C2-N4-C5-C6 2°; N9-C10-N11-C12 48°; N11-C12-C13-C14 99°; C12 on C13 axial; C14 on C13 equatorial; S18 on C19 axial	0.00
2	C1-C2-N4-C5 178°; C2-N4-C5-C6 2°; N9-C10-N11-C12 49°; N11-C12-C13-C14 102°; C12 on C13 axial; C14 on C13 equatorial; S18 on C19 axial	1.30
3	C1-C2-N4-C5 179°; C2-N4-C5-C6 2°; N9-C10-N11-C12 49°; N11-C12-C13-C14 102°; C12 on C13 axial; C14 on C13 equatorial; S18 on C19 axial	1.38
4	C1-C2-N4-C5 -178°; C2-N4-C5-C6 0°; N9-C10-N11-C12 -31°; N11-C12-C13-C14 -92°; C12 on C13 axial; C14 on C13 equatorial; S18 on C19 axial	1.48
5	C1-C2-N4-C5 -180°; C2-N4-C5-C6 1°; N9-C10-N11-C12 -19°; N11-C12-C13-C14 92°; C12 on C13 axial; C14 on C13 equatorial; S18 on C19 axial	2.87